## Calculated enthalpies of homolysis (isolated molecules, 298.15 K, some bonds left out, ±1.9 kJ/mol)

### CS(=O)(=O)C=CC=O

bond	radicals formed	enthalpy of homolysis (kJ/mol)
C-H	CS(=O)(=O)[C]=CC=O + [H] (hydrogen atom)	464
C-H	CS(=O)(=O)C=[C]C=O + [H] (hydrogen atom)	452
C-H	[CH2]S(=O)(=O)C=CC=O + [H] (hydrogen atom)	436
C-C	[CH]=CS(C)(=O)=O + [CH]=O (formyl radical)	392
C-H	CS(=O)(=O)C=C[C]=O + [H] (hydrogen atom)	355
C-S	C[S](=O)=O + [CH]=CC=O	327
C-S	[CH3] (methyl radical) + O=CC=C[S](=O)=O	303

### C1CCC2SC2C1

bond	radicals formed	enthalpy of homolysis (kJ/mol)
C-H	C1CCC2S[C]2C1 + [H] (hydrogen atom)	413
C-H	[CH]1CCC2SC2C1 + [H] (hydrogen atom)	405

### Cc1cscc1CN

bond	radicals formed	enthalpy of homolysis (kJ/mol)
C-H	Cc1[c]scc1CN + [H] (hydrogen atom)	491
C-H	Cc1cs[c]c1CN + [H] (hydrogen atom)	491
C-C	[CH3] (methyl radical) + NCc1[c]csc1	444
N-H	Cc1cscc1C[NH] + [H] (hydrogen atom)	421
C-C	Cc1[c]csc1 + [CH2]N	411
C-H	[CH2]c1cscc1CN + [H] (hydrogen atom)	377
C-H	Cc1cscc1[CH]N + [H] (hydrogen atom)	338
C-N	[CH2]c1cscc1C + [NH2] (amino radical)	306

### CCC(C)(C)CN(C)C

bond	radicals formed	enthalpy of homolysis (kJ/mol)
C-H	[CH2]C(C)(CC)CN(C)C + [H] (hydrogen atom)	427
C-H	[CH2]CC(C)(C)CN(C)C + [H] (hydrogen atom)	421
C-H	C[CH]C(C)(C)CN(C)C + [H] (hydrogen atom)	411
C-H	CCC(C)(C)[CH]N(C)C + [H] (hydrogen atom)	397
C-H	[CH2]N(C)CC(C)(C)CC + [H] (hydrogen atom)	382
C-C	[CH3] (methyl radical) + [CH2]C(C)(C)CN(C)C	373
C-C	CC[C](C)CN(C)C + [CH3] (methyl radical)	354
C-C	[CH2]C (ethyl radical) + C[C](C)CN(C)C	347
C-N	[CH2]C(C)(C)CC + C[N]C	327
C-C	CC[C](C)C + [CH2]N(C)C	319
C-N	CCC(C)(C)C[N]C + [CH3] (methyl radical)	315